Isomers, computed (gas phase, 298.15 K, machine-learned potential, ±0.9 kJ/mol)

C10H16

isomer	ΔH relative to the lowest isomer listed (kJ/mol)
C#CC[C@H]1CC[C@H]1C(C)C	7.1
C#CC[C@H]1CC[C@@H]1C(C)C	0.0

C9H12F3N3

isomer	ΔH relative to the lowest isomer listed (kJ/mol)
N#C[C@]12CCNC[C@@H]1CCN2C(F)(F)F	4.5
N#C[C@]12CCNC[C@H]1CCN2C(F)(F)F	0.0